# Calculated reaction energies (gas phase, 298.15 K, ±3 kJ/mol)

reaction: ΔH (kJ/mol)
- CC(Cl)CC#CCCN → C=CCC#CCCN + Cl: 75
- C=CCC=CCCN → C=CCC#CCCN + [H][H]: 160
- C=CC(Cl)C#CCF + Cl → C=CCC#CCF + ClCl: 108
- CCCC#CCF → C=CCC#CCF + [H][H]: 130
- NCC#CCC1CC=CCC1 → C=CCC#CCN + C=CC=C: 170
- CC(O)CC#CCN → C=CCC#CCN + O: 60
- C#CCNC(C)=O + C=CCC → C=CCC#CCNC(C)=O + C: -27
- CC(=O)NCC#CCCCO → C=CCC#CCNC(C)=O + O: 43
- C=CCC=CCO → C=CCC#CCO + [H][H]: 171
- C=C + CCC#CCO → C=CCC#CCO + C: -20
- C=CCC=CCS(C)=O → C=CCC#CCS(C)=O + [H][H]: 166
- CC(O)CC#CCS(C)=O → C=CCC#CCS(C)=O + O: 64
- C=C + CCC#CCc1ccccc1 → C=CCC#CCc1ccccc1 + C: -24
- BrCC(Br)CC#CCc1ccccc1 → C=CCC#CCc1ccccc1 + BrBr: 122
- C(#CC1CCC1)CCC1CC=CCC1 → C=CCCC#CC1CCC1 + C=CC=C: 168
- C=CCCC#CC(C)CC → C=CCCC#CC1CCC1 + [H][H]: 149
- FCC#CCCCCBr → C=CCCC#CCF + Br: 74
- C=CC(Cl)CC#CCF + Cl → C=CCCC#CCF + ClCl: 125
- CCCCC#COC(F)(F)F → C=CCCC#COC(F)(F)F + [H][H]: 128
- FC(F)(F)OC#CCCCCBr → C=CCCC#COC(F)(F)F + Br: 74
- CCCCC#Cc1ccc([N+](=O)[O-])cc1 → C=CCCC#Cc1ccc([N+](=O)[O-])cc1 + [H][H]: 127
- O=[N+]([O-])c1ccc(C#CCCCCO)cc1 → C=CCCC#Cc1ccc([N+](=O)[O-])cc1 + O: 37
- CC=CB(O)O → CC#CB(O)O + [H][H]: 141
- C#CB(O)O + CC → CC#CB(O)O + C: -34